# Computed tautomers (isolated molecules, 298.15 K, from a machine-learned potential, ±0.03 eV)

| tautomer A | tautomer B | ΔH (A to B) (eV) | ΔG (A to B) (eV) |
| --- | --- | --- | --- |
| NC(=O)CNC(=O)c1cccc(S)c1 | NC(=O)CN=C(O)C1=CC=CC(=S)C1 | 1.474 | 1.486 |
| NC(=O)CNC(=O)c1cccc(S)c1 | N=C(O)CN=C(O)C1=CC(=S)C=CC1 | 2.006 | 2.009 |
| NC(=O)CNC(=O)c1cccc(S)c1 | N=C(O)C=NC(O)=C1CC=CC(=S)C1 | 2.612 | 2.618 |
| NC(=O)CNC(=O)c1cccc(S)c1 | NC(=O)CNC(=O)C1=CC(=S)C=CC1 | 0.936 | 0.942 |